Calculated conformers (isolated molecules, atoms numbered as in the SMILES, hydrogens last, from a machine-learned potential, ±0.1 kcal/mol):

O=C(N[C@H]1CC[C@H](C(F)(F)F)C1)c1oc([N+](=O)[O-])cc1C(F)F

conformer	shape	relative energy (kcal/mol)
1	O1-C2-N3-C4 1°; C2-N3-C4-C5 82°; C6-C7-C8-F9 -63°; O1-C2-C13-O14 -179°; O14-C15-N16-O17 0°	0.00
2	O1-C2-N3-C4 -1°; C2-N3-C4-C5 -65°; C6-C7-C8-F9 -59°; O1-C2-C13-O14 -180°; O14-C15-N16-O17 -180°	0.12
3	O1-C2-N3-C4 1°; C2-N3-C4-C5 167°; C6-C7-C8-F9 -179°; O1-C2-C13-O14 -180°; O14-C15-N16-O17 0°	0.78
4	O1-C2-N3-C4 0°; C2-N3-C4-C5 164°; C6-C7-C8-F9 -55°; O1-C2-C13-O14 180°; O14-C15-N16-O17 179°	1.40

C[C@H](O[C@H]1CCCC[C@@H]1C(=O)Nc1cccnc1)N(C)C

conformer	shape	relative energy (kcal/mol)
1	C1-C2-O3-C4 141°; C2-O3-C4-C5 134°; C8-C9-C10-O11 -63°; C9-C10-N12-C13 177°; C10-N12-C13-C14 0°; O3 on C4 equatorial; C10 on C9 equatorial	0.00
2	C1-C2-O3-C4 -44°; C2-O3-C4-C5 155°; C8-C9-C10-O11 -72°; C9-C10-N12-C13 171°; C10-N12-C13-C14 22°; O3 on C4 equatorial; C10 on C9 equatorial	2.13
3	C1-C2-O3-C4 129°; C2-O3-C4-C5 -62°; C8-C9-C10-O11 -33°; C9-C10-N12-C13 178°; C10-N12-C13-C14 -10°; hydrogen bond N12-H···N19 2.01 Å	4.87
4	C1-C2-O3-C4 164°; C2-O3-C4-C5 143°; C8-C9-C10-O11 -20°; C9-C10-N12-C13 -12°; C10-N12-C13-C14 125°; O3 on C4 axial; C10 on C9 axial	5.40
5	C1-C2-O3-C4 167°; C2-O3-C4-C5 100°; C8-C9-C10-O11 -13°; C9-C10-N12-C13 178°; C10-N12-C13-C14 172°; hydrogen bond N12-H···O3 2.19 Å	5.75

C[C@H](O[C@@H]1CCCC[C@H]1C(=O)Nc1cccnc1)N(C)C

conformer	shape	relative energy (kcal/mol)
1	C1-C2-O3-C4 176°; C2-O3-C4-C5 -76°; C8-C9-C10-O11 18°; C9-C10-N12-C13 -172°; C10-N12-C13-C14 -18°; O3 on C4 equatorial; C10 on C9 equatorial; hydrogen bond N12-H···O3 2.14 Å	0.00
2	C1-C2-O3-C4 72°; C2-O3-C4-C5 -114°; C8-C9-C10-O11 61°; C9-C10-N12-C13 -175°; C10-N12-C13-C14 -19°; O3 on C4 equatorial; C10 on C9 equatorial	0.82
3	C1-C2-O3-C4 176°; C2-O3-C4-C5 -77°; C8-C9-C10-O11 25°; C9-C10-N12-C13 -170°; C10-N12-C13-C14 159°; O3 on C4 equatorial; C10 on C9 equatorial; hydrogen bond N12-H···O3 2.26 Å	1.41
4	C1-C2-O3-C4 144°; C2-O3-C4-C5 57°; C8-C9-C10-O11 -44°; C9-C10-N12-C13 177°; C10-N12-C13-C14 11°; O3 on C4 equatorial; C10 on C9 equatorial; hydrogen bond N12-H···O3 1.85 Å	3.96

CS(=O)(=O)/C=N/OC(=O)Cc1ccco1

conformer	shape	relative energy (kcal/mol)
1	C1-S2-C5-N6 -2°; C5-N6-O7-C8 -177°; N6-O7-C8-O9 3°; O7-C8-C10-C11 -172°; C8-C10-C11-C12 -104°	0.00
2	C1-S2-C5-N6 -1°; C5-N6-O7-C8 178°; N6-O7-C8-O9 -3°; O7-C8-C10-C11 -80°; C8-C10-C11-C12 -96°	0.15
3	C1-S2-C5-N6 1°; C5-N6-O7-C8 180°; N6-O7-C8-O9 -3°; O7-C8-C10-C11 -63°; C8-C10-C11-C12 -87°	0.16
4	C1-S2-C5-N6 16°; C5-N6-O7-C8 177°; N6-O7-C8-O9 -178°; O7-C8-C10-C11 -69°; C8-C10-C11-C12 -31°	0.33

O/N=C/c1ccc(Oc2nnno2)c(F)c1

conformer	shape	relative energy (kcal/mol)
1	H17-O1-N2-C3 180°; N2-C3-C4-C5 180°; C6-C7-O8-C9 -114°; C7-O8-C9-N10 7°	0.00
2	H17-O1-N2-C3 -180°; N2-C3-C4-C5 2°; C6-C7-O8-C9 114°; C7-O8-C9-N10 -7°	0.28
3	H17-O1-N2-C3 -180°; N2-C3-C4-C5 0°; C6-C7-O8-C9 -65°; C7-O8-C9-N10 0°	1.01
4	H17-O1-N2-C3 180°; N2-C3-C4-C5 -1°; C6-C7-O8-C9 -122°; C7-O8-C9-N10 -170°	1.85

COCC(O)(O)[S@](C)=O

conformer	shape	relative energy (kcal/mol)
1	C1-O2-C3-C4 -180°; O2-C3-C4-O5 -169°; C3-C4-O5-H15 -90°; C3-C4-O6-H16 26°; C3-C4-S7-C8 -166°; hydrogen bond O5-H···O9 1.90 Å; hydrogen bond O6-H···O2 2.05 Å	0.00
2	C1-O2-C3-C4 180°; O2-C3-C4-O5 -66°; C3-C4-O5-H15 -155°; C3-C4-O6-H16 -145°; C3-C4-S7-C8 -96°; hydrogen bond O6-H···O9 1.86 Å	0.86
3	C1-O2-C3-C4 84°; O2-C3-C4-O5 -80°; C3-C4-O5-H15 -88°; C3-C4-O6-H16 -29°; C3-C4-S7-C8 -165°; hydrogen bond O5-H···O9 1.94 Å; hydrogen bond O6-H···O2 2.07 Å	1.06
4	C1-O2-C3-C4 180°; O2-C3-C4-O5 -76°; C3-C4-O5-H15 -85°; C3-C4-O6-H16 -37°; C3-C4-S7-C8 -167°; hydrogen bond O5-H···O9 1.98 Å; hydrogen bond O6-H···O2 2.07 Å	1.67
5	C1-O2-C3-C4 -83°; O2-C3-C4-O5 -43°; C3-C4-O5-H15 33°; C3-C4-O6-H16 161°; C3-C4-S7-C8 -47°; hydrogen bond O5-H···O2 2.08 Å; hydrogen bond O6-H···O9 1.96 Å	1.88